Bond lengths and angles (calculated, gas phase, atoms numbered as in the SMILES, hydrogens last)

CC(C)(C)[C@H]1CCC[C@@H]1O

bond,length (Å)
C1-C2,1.529
C2-C3,1.529
C2-C4,1.529
C2-C5,1.540
C5-C6,1.543
C6-C7,1.528
C7-C8,1.525
C8-C9,1.528
C9-O10,1.430
C9-C5,1.544

angle,value (degrees)
C1-C2-C3,108.9
C1-C2-C4,109.1
C1-C2-C5,112.3
C3-C2-C4,108.5
C3-C2-C5,108.9
C4-C2-C5,109.1
C2-C5-C6,115.5
C2-C5-C9,115.1
C6-C5-C9,105.4
C5-C6-C7,104.6
C6-C7-C8,101.9
C7-C8-C9,103.5
C8-C9-O10,111.6
C8-C9-C5,105.5

CS[C@H]1CN(Br)CCO1

bond,length (Å)
C1-S2,1.801
S2-C3,1.790
C3-C4,1.521
C4-N5,1.470
N5-Br6,1.912
N5-C7,1.470
C7-C8,1.515
C8-O9,1.423
O9-C3,1.420

angle,value (degrees)
C1-S2-C3,98.4
S2-C3-C4,109.1
S2-C3-O9,109.5
C4-C3-O9,110.3
C3-C4-N5,113.6
C4-N5-Br6,109.1
C4-N5-C7,110.0
Br6-N5-C7,109.2
N5-C7-C8,113.7
C7-C8-O9,110.2
C8-O9-C3,110.6

CC/C=C/CCl

bond,length (Å)
C1-C2,1.527
C2-C3,1.495
C3=C4,1.333
C4-C5,1.485
C5-Cl6,1.800

angle,value (degrees)
C1-C2-C3,111.8
C2-C3-C4,124.8
C3-C4-C5,123.0
C4-C5-Cl6,110.8

C=C[C@H](OC/C=C\CCO)c1ccncc1

bond,length (Å)
C1=C2,1.330
C2-C3,1.501
C3-O4,1.425
O4-C5,1.429
C5-C6,1.494
C6=C7,1.336
C7-C8,1.498
C8-C9,1.529
C9-O10,1.413
C3-C11,1.509
C11:C12,1.389
C12:C13,1.391
C13:N14,1.333
N14:C15,1.338
C15:C16,1.389
C16:C11,1.393

angle,value (degrees)
C1-C2-C3,125.6
C2-C3-O4,106.1
C2-C3-C11,113.9
O4-C3-C11,112.4
C3-O4-C5,112.8
O4-C5-C6,107.6
C5-C6-C7,124.6
C6-C7-C8,126.9
C7-C8-C9,110.9
C8-C9-O10,112.8
C3-C11-C12,120.9
C3-C11-C16,121.3
C12-C11-C16,117.8
C11-C12-C13,119.2

CCc1cc(CCO)on1

bond,length (Å)
C1-C2,1.527
C2-C3,1.492
C3:C4,1.426
C4:C5,1.354
C5-C6,1.487
C6-C7,1.528
C7-O8,1.412
C5:O9,1.349
O9:N10,1.401
N10:C3,1.307

angle,value (degrees)
C1-C2-C3,111.9
C2-C3-C4,128.5
C2-C3-N10,120.1
C4-C3-N10,111.4
C3-C4-C5,104.3
C4-C5-C6,133.9
C4-C5-O9,109.5
C6-C5-O9,116.6
C5-C6-C7,112.6
C6-C7-O8,112.7
C5-O9-N10,109.1
O9-N10-C3,105.7

CS(=O)(=O)c1cc(Oc2ccccc2)n[nH]1

bond,length (Å)
C1-S2,1.763
S2=O3,1.434
S2=O4,1.428
S2-C5,1.746
C5:C6,1.378
C6:C7,1.410
C7-O8,1.351
O8-C9,1.383
C9:C10,1.389
C10:C11,1.391
C11:C12,1.391
C12:C13,1.391
C13:C14,1.390
C7:N15,1.327
N15:N16,1.340
N16:C5,1.349
C14:C9,1.387

angle,value (degrees)
C1-S2-O3,108.3
C1-S2-O4,108.0
C1-S2-C5,103.7
O3-S2-O4,121.4
O3-S2-C5,105.4
O4-S2-C5,108.6
S2-C5-C6,132.5
S2-C5-N16,119.9
C6-C5-N16,107.5
C5-C6-C7,102.9
C6-C7-O8,129.0
C6-C7-N15,112.9
O8-C7-N15,118.0
C7-O8-C9,117.3